Conformers (calculated, gas phase, atoms numbered as in the SMILES, hydrogens last, machine-learned potential, ±0.004 eV):

**C[C@](CCC[C@H]1CC[C@@H]2OCC[C@@H]12)(NN)Oc1nnco1**

conformer: shape, relative energy (eV)
1: C1-C2-C3-C4 57°; C2-C3-C4-C5 173°; C3-C4-C5-C6 -178°; C4-C5-C6-C7 66°; C1-C2-N14-N15 -61°; hydrogen bond N14-H···N18 2.24 Å, 0.000
2: C1-C2-C3-C4 58°; C2-C3-C4-C5 173°; C3-C4-C5-C6 -178°; C4-C5-C6-C7 67°; C1-C2-N14-N15 173°; hydrogen bond N15-H···N18 2.08 Å, 0.121
3: C1-C2-C3-C4 -58°; C2-C3-C4-C5 -179°; C3-C4-C5-C6 -180°; C4-C5-C6-C7 66°; C1-C2-N14-N15 -59°, 0.123
4: C1-C2-C3-C4 60°; C2-C3-C4-C5 172°; C3-C4-C5-C6 -178°; C4-C5-C6-C7 -59°; C1-C2-N14-N15 175°; hydrogen bond N15-H···N18 2.09 Å, 0.165
5: C1-C2-C3-C4 -176°; C2-C3-C4-C5 -69°; C3-C4-C5-C6 -173°; C4-C5-C6-C7 166°; C1-C2-N14-N15 -57°, 0.172

**C[C@](CCC[C@@H]1CC[C@H]2OCC[C@@H]12)(NN)Oc1nnco1**

1: C1-C2-C3-C4 70°; C2-C3-C4-C5 176°; C3-C4-C5-C6 -177°; C4-C5-C6-C7 179°; C1-C2-N14-N15 -58°, 0.000
2: C1-C2-C3-C4 87°; C2-C3-C4-C5 -59°; C3-C4-C5-C6 -172°; C4-C5-C6-C7 -63°; C1-C2-N14-N15 -58°; hydrogen bond N14-H···N18 2.22 Å, 0.014
3: C1-C2-C3-C4 -56°; C2-C3-C4-C5 -172°; C3-C4-C5-C6 -61°; C4-C5-C6-C7 -60°; C1-C2-N14-N15 -56°; hydrogen bond N14-H···N18 2.29 Å, 0.034
4: C1-C2-C3-C4 -57°; C2-C3-C4-C5 -175°; C3-C4-C5-C6 -178°; C4-C5-C6-C7 -65°; C1-C2-N14-N15 -59°, 0.088
5: C1-C2-C3-C4 -57°; C2-C3-C4-C5 -176°; C3-C4-C5-C6 86°; C4-C5-C6-C7 -65°; C1-C2-N14-N15 -55°, 0.158

**C[C@](CCCO)(CC1CCCCCC1)c1nnsn1**

1: C1-C2-C3-C4 -175°; C2-C3-C4-C5 -180°; C3-C4-C5-O6 -63°; C4-C5-O6-H29 -180°; C1-C2-C7-C8 -44°, 0.000
2: C1-C2-C3-C4 58°; C2-C3-C4-C5 173°; C3-C4-C5-O6 63°; C4-C5-O6-H29 -177°; C1-C2-C7-C8 -86°, 0.025
3: C1-C2-C3-C4 -53°; C2-C3-C4-C5 180°; C3-C4-C5-O6 -178°; C4-C5-O6-H29 -65°; C1-C2-C7-C8 -45°, 0.063
4: C1-C2-C3-C4 65°; C2-C3-C4-C5 -177°; C3-C4-C5-O6 -62°; C4-C5-O6-H29 -179°; C1-C2-C7-C8 45°, 0.102
5: C1-C2-C3-C4 81°; C2-C3-C4-C5 -59°; C3-C4-C5-O6 -168°; C4-C5-O6-H29 -61°; C1-C2-C7-C8 -63°, 0.111

**C[C@](CCCO)(CNN)[C@H]1Cc2nsnc2[C@H](SCCN)O1**

1: C1-C2-C3-C4 53°; C2-C3-C4-C5 -177°; C3-C4-C5-O6 -63°; C4-C5-O6-H32 -77°; C1-C2-C7-N8 167°; hydrogen bond O6-H···N21 1.91 Å; hydrogen bond N9-H···O22 2.02 Å, 0.000
2: C1-C2-C3-C4 -68°; C2-C3-C4-C5 -148°; C3-C4-C5-O6 65°; C4-C5-O6-H32 -83°; C1-C2-C7-N8 171°, 0.229
3: C1-C2-C3-C4 60°; C2-C3-C4-C5 178°; C3-C4-C5-O6 65°; C4-C5-O6-H32 -72°; C1-C2-C7-N8 176°; hydrogen bond N21-H···O22 2.09 Å, 0.273
4: C1-C2-C3-C4 57°; C2-C3-C4-C5 -177°; C3-C4-C5-O6 62°; C4-C5-O6-H32 65°; C1-C2-C7-N8 -54°, 0.310
5: C1-C2-C3-C4 -38°; C2-C3-C4-C5 -139°; C3-C4-C5-O6 71°; C4-C5-O6-H32 -18°; C1-C2-C7-N8 87°; hydrogen bond N21-H···O22 2.21 Å, 0.340

**C[C@](CCCO)(CNN)[C@@H]1Cc2nsnc2[C@H](SCCN)O1**

1: C1-C2-C3-C4 -179°; C2-C3-C4-C5 -82°; C3-C4-C5-O6 -52°; C4-C5-O6-H32 70°; C1-C2-C7-N8 65°; hydrogen bond O6-H···O22 2.21 Å; hydrogen bond N21-H···O6 2.09 Å, 0.000
2: C1-C2-C3-C4 178°; C2-C3-C4-C5 -88°; C3-C4-C5-O6 -53°; C4-C5-O6-H32 -177°; C1-C2-C7-N8 -70°, 0.032
3: C1-C2-C3-C4 -157°; C2-C3-C4-C5 -180°; C3-C4-C5-O6 179°; C4-C5-O6-H32 62°; C1-C2-C7-N8 -46°; hydrogen bond N8-H···O22 2.10 Å, 0.102
4: C1-C2-C3-C4 -59°; C2-C3-C4-C5 -142°; C3-C4-C5-O6 68°; C4-C5-O6-H32 -11°; C1-C2-C7-N8 152°; hydrogen bond N9-H···O22 2.05 Å, 0.142
5: C1-C2-C3-C4 155°; C2-C3-C4-C5 68°; C3-C4-C5-O6 51°; C4-C5-O6-H32 66°; C1-C2-C7-N8 176°; hydrogen bond N8-H···O6 2.10 Å; hydrogen bond N9-H···O22 2.25 Å, 0.160

**C[C@](CCCO)(CNN)[C@@H]1Cc2nsnc2[C@@H](SCCN)O1**

1: C1-C2-C3-C4 -64°; C2-C3-C4-C5 -176°; C3-C4-C5-O6 -178°; C4-C5-O6-H32 -58°; C1-C2-C7-N8 164°; hydrogen bond N8-H···O22 2.21 Å; hydrogen bond N9-H···N21 2.25 Å, 0.000
2: C1-C2-C3-C4 -50°; C2-C3-C4-C5 -158°; C3-C4-C5-O6 66°; C4-C5-O6-H32 3°; C1-C2-C7-N8 176°, 0.118
3: C1-C2-C3-C4 169°; C2-C3-C4-C5 68°; C3-C4-C5-O6 54°; C4-C5-O6-H32 -69°; C1-C2-C7-N8 80°, 0.154
4: C1-C2-C3-C4 -156°; C2-C3-C4-C5 -72°; C3-C4-C5-O6 -61°; C4-C5-O6-H32 98°; C1-C2-C7-N8 60°, 0.165
5: C1-C2-C3-C4 -164°; C2-C3-C4-C5 132°; C3-C4-C5-O6 -64°; C4-C5-O6-H32 4°; C1-C2-C7-N8 70°, 0.177